Distorted molecules: calculated positions (Å) and forces (kJ/mol/Å, ±0.9); atoms in the order of the SMILES, hydrogens last

**C=CC[C@H]1C[C@@H]1/C=C/CC#N**

Energy above the relaxed shape: 45.5 kJ/mol

atom	x (Å)	y (Å)	z (Å)	Fx (kJ/mol/Å)	Fy (kJ/mol/Å)	Fz (kJ/mol/Å)
C1	-2.091	-0.223	1.736	-97.4	-71.1	-10.2
C2	-2.475	-1.361	1.122	171.3	130.8	-40.3
C3	-1.625	-2.103	0.130	-14.7	-39.0	114.6
C4	-0.248	-1.584	0.032	66.0	79.7	-332.2
C5	0.510	-1.716	-1.327	-7.5	-47.5	137.1
C6	0.038	-0.372	-0.902	-155.5	-31.4	-12.5
C7	1.020	0.629	-0.468	-91.8	-82.9	-38.2
C8	0.855	1.915	-0.667	42.2	139.5	42.9
C9	1.837	2.965	-0.199	-16.6	-7.8	59.2
C10	3.024	2.439	0.478	-490.5	216.1	-271.7
N11	3.904	1.978	0.973	472.2	-237.2	266.8
H12	-1.135	0.238	1.577	24.5	0.4	-6.2
H13	-2.790	0.280	2.398	17.4	-4.9	-1.7
H14	-3.430	-1.755	1.254	-147.2	-45.5	45.5
H15	-1.624	-3.158	0.403	21.5	-19.7	30.6
H16	-2.098	-2.157	-0.825	-38.3	43.7	-86.0
H17	0.387	-1.601	0.858	68.9	-20.1	133.4
H18	1.565	-1.935	-1.232	0.6	9.9	-14.5
H19	0.011	-2.232	-2.124	-17.0	-3.8	-18.9
H20	-0.892	-0.021	-1.440	122.5	-12.6	67.7
H21	1.883	0.262	0.039	57.1	-20.7	27.4
H22	-0.025	2.325	-1.138	-10.0	-12.7	-14.5
H23	1.359	3.681	0.481	-0.7	-14.8	-12.9
H24	2.181	3.528	-1.037	22.8	51.4	-64.9

**CC#C[C@H](CNC(C)=O)OC(C)=O**

Energy above the relaxed shape: 1113.7 kJ/mol

atom	x (Å)	y (Å)	z (Å)	Fx (kJ/mol/Å)	Fy (kJ/mol/Å)	Fz (kJ/mol/Å)
C1	-3.720	-1.386	-1.232	-49.8	-205.0	-511.9
C2	-2.735	-0.491	-1.047	583.1	490.9	300.0
C3	-1.800	0.185	-0.588	-182.2	-130.7	-203.3
C4	-0.670	1.097	-0.360	-469.0	267.4	52.6
C5	0.377	1.048	-1.355	628.6	-333.9	569.3
N6	0.972	-0.369	-1.225	463.5	269.0	247.9
C7	2.201	-0.739	-0.292	-874.5	84.8	-474.9
C8	2.170	-2.207	-0.244	1053.6	655.6	988.4
O9	2.541	0.212	0.300	316.2	80.1	220.4
O10	-0.402	0.802	1.038	319.9	201.0	-24.6
C11	0.494	1.731	1.650	-988.4	937.4	-1960.3
C12	0.844	1.456	2.760	1012.6	-97.3	1650.1
O13	0.434	3.129	0.979	115.8	-718.9	351.7
H14	-3.397	-1.803	-2.288	-146.5	56.7	122.7
H15	-3.528	-2.224	-0.694	-39.4	-222.4	214.9
H16	-4.662	-0.933	-1.255	-159.4	-6.7	7.1
H17	-1.128	2.185	-0.511	81.5	-183.5	102.5
H18	1.304	1.616	-0.977	-167.3	6.8	-109.2
H19	0.212	0.989	-2.320	-162.2	126.4	-437.5
H20	0.429	-1.033	-1.585	-224.9	-335.1	-164.3
H21	1.732	-2.764	-0.797	-475.2	-585.0	-759.3
H22	3.580	-2.206	-0.214	-381.0	-130.1	-6.9
H23	1.809	-2.440	0.799	82.2	11.3	-76.1
H24	1.924	0.864	2.539	-231.4	102.9	95.4
H25	1.168	2.478	3.344	-19.0	-211.2	-164.6
H26	0.304	1.047	3.580	-86.5	-130.8	-30.4